Bond dissociation enthalpies, computed (isolated molecules, 298.15 K, ±2 kJ/mol):

CCCC(=O)C=CCc1ccccc1:

bond: radicals formed; bond dissociation enthalpy (kJ/mol)
- C-H: CCCC(=O)C=C[CH]c1ccccc1 + hydrogen atom, [H]; 333
- C-C: ethyl radical, [CH2]C + [CH2]C(=O)C=CCc1ccccc1; 347
- C-C: [CH2]CC + O=[C]C=CCc1ccccc1; 349
- C-C: [CH2]C=CC(=O)CCC + phenyl radical, [c]1ccccc1; 359
- C-C: methyl radical, [CH3] + [CH2]CC(=O)C=CCc1ccccc1; 373
- C-C: [CH]=CC(=O)CCC + benzyl radical, [CH2]c1ccccc1; 374
- C-H: CC[CH]C(=O)C=CCc1ccccc1 + hydrogen atom, [H]; 382
- C-C: CCC[C]=O + [CH]=CCc1ccccc1; 406
- C-H: C[CH]CC(=O)C=CCc1ccccc1 + hydrogen atom, [H]; 413
- C-H: [CH2]CCC(=O)C=CCc1ccccc1 + hydrogen atom, [H]; 424
- C-H: CCCC(=O)C=[C]Cc1ccccc1 + hydrogen atom, [H]; 453
- C-H: CCCC(=O)[C]=CCc1ccccc1 + hydrogen atom, [H]; 458
- C-H: CCCC(=O)C=CCc1c[c]ccc1 + hydrogen atom, [H]; 471
- C-H: CCCC(=O)C=CCc1[c]cccc1 + hydrogen atom, [H]; 472
- C-H: CCCC(=O)C=CCc1cc[c]cc1 + hydrogen atom, [H]; 472

CCCC(=O)C=Cc1ccccc1:

- C-C: ethyl radical, [CH2]C + [CH2]C(=O)C=Cc1ccccc1; 347
- C-C: [CH2]CC + O=[C]C=Cc1ccccc1; 349
- C-C: methyl radical, [CH3] + [CH2]CC(=O)C=Cc1ccccc1; 374
- C-H: CC[CH]C(=O)C=Cc1ccccc1 + hydrogen atom, [H]; 382
- C-C: CCC[C]=O + [CH]=Cc1ccccc1; 405
- C-H: C[CH]CC(=O)C=Cc1ccccc1 + hydrogen atom, [H]; 412
- C-H: [CH2]CCC(=O)C=Cc1ccccc1 + hydrogen atom, [H]; 424
- C-H: CCCC(=O)C=[C]c1ccccc1 + hydrogen atom, [H]; 433
- C-H: CCCC(=O)[C]=Cc1ccccc1 + hydrogen atom, [H]; 458
- C-H: CCCC(=O)C=Cc1[c]cccc1 + hydrogen atom, [H]; 470
- C-H: CCCC(=O)C=Cc1c[c]ccc1 + hydrogen atom, [H]; 472
- C-H: CCCC(=O)C=Cc1cc[c]cc1 + hydrogen atom, [H]; 472
- C-C: [CH]=CC(=O)CCC + phenyl radical, [c]1ccccc1; 489

CN(C)C=CC(=O)CC#N:

- C-N: methyl radical, [CH3] + C[N]C=CC(=O)CC#N; 311
- C-C: CN(C)C=C[C]=O + [CH2]C#N; 317
- C-H: CN(C)C=CC(=O)[CH]C#N + hydrogen atom, [H]; 374
- C-H: [CH2]N(C)C=CC(=O)CC#N + hydrogen atom, [H]; 384
- C-N: C[N]C + [CH]=CC(=O)CC#N; 436
- C-H: CN(C)[C]=CC(=O)CC#N + hydrogen atom, [H]; 447
- C-C: [CH]=CN(C)C + N#CC[C]=O; 450
- C-H: CN(C)C=[C]C(=O)CC#N + hydrogen atom, [H]; 475
- C-C: [CH2]C(=O)C=CN(C)C + [C]#N; 483

CN(C)C=CC(=O)C[Si](C)(C)C:

- C-N: methyl radical, [CH3] + C[N]C=CC(=O)C[Si](C)(C)C; 297
- C-C: CN(C)C=C[C]=O + [CH2][Si](C)(C)C; 347
- C-Si: [CH2]C(=O)C=CN(C)C + C[Si](C)C; 369
- C-H: [CH2]N(C)C=CC(=O)C[Si](C)(C)C + hydrogen atom, [H]; 380
- C-Si: CN(C)C=CC(=O)C[Si](C)C + methyl radical, [CH3]; 386
- C-H: CN(C)C=CC(=O)[CH][Si](C)(C)C + hydrogen atom, [H]; 396
- C-N: C[N]C + [CH]=CC(=O)C[Si](C)(C)C; 420
- C-H: [CH2][Si](C)(C)CC(=O)C=CN(C)C + hydrogen atom, [H]; 424
- C-C: [CH]=CN(C)C + C[Si](C)(C)C[C]=O; 425
- C-H: CN(C)[C]=CC(=O)C[Si](C)(C)C + hydrogen atom, [H]; 443
- C-H: CN(C)C=[C]C(=O)C[Si](C)(C)C + hydrogen atom, [H]; 470

CN(C)CC(=O)C=CCN:

- C-N: [CH2]C=CC(=O)CN(C)C + amino radical, [NH2]; 283
- C-H: CN(C)CC(=O)C=C[CH]N + hydrogen atom, [H]; 299
- C-N: C[N]C + [CH2]C(=O)C=CCN; 304
- C-C: [CH2]N(C)C + NCC=C[C]=O; 310
- C-H: CN(C)[CH]C(=O)C=CCN + hydrogen atom, [H]; 320
- C-N: methyl radical, [CH3] + C[N]CC(=O)C=CCN; 331
- C-H: [CH2]N(C)CC(=O)C=CCN + hydrogen atom, [H]; 389
- C-C: [CH]=CC(=O)CN(C)C + [CH2]N; 394
- C-C: CN(C)C[C]=O + [CH]=CCN; 399
- N-H: CN(C)CC(=O)C=CC[NH] + hydrogen atom, [H]; 421
- C-H: CN(C)CC(=O)C=[C]CN + hydrogen atom, [H]; 449
- C-H: CN(C)CC(=O)[C]=CCN + hydrogen atom, [H]; 456

COC(=O)C=CC(=O)CCC(=O)O:

- C-C: COC(=O)C=C[C]=O + [CH2]CC(=O)O; 315
- C-C: [CH2]C(=O)C=CC(=O)OC + [CH2]C(=O)O; 337
- C-O: methyl radical, [CH3] + [O]C(=O)C=CC(=O)CCC(=O)O; 370
- C-H: COC(=O)C=CC(=O)[CH]CC(=O)O + hydrogen atom, [H]; 385
- C-O: methoxy radical, C[O] + O=[C]C=CC(=O)CCC(=O)O; 389
- C-C: [CH2]CC(=O)C=CC(=O)OC + O=[C]O; 391
- C-H: COC(=O)C=CC(=O)C[CH]C(=O)O + hydrogen atom, [H]; 400
- C-C: [CH]=CC(=O)OC + O=[C]CCC(=O)O; 406
- C-H: [CH2]OC(=O)C=CC(=O)CCC(=O)O + hydrogen atom, [H]; 414
- C-C: CO[C]=O + [CH]=CC(=O)CCC(=O)O; 436
- C-H: COC(=O)C=[C]C(=O)CCC(=O)O + hydrogen atom, [H]; 457
- O-H: COC(=O)C=CC(=O)CCC([O])=O + hydrogen atom, [H]; 461
- C-O: COC(=O)C=CC(=O)CC[C]=O + hydroxyl radical, [OH]; 462
- C-H: COC(=O)[C]=CC(=O)CCC(=O)O + hydrogen atom, [H]; 467

COC(=O)C=CC(=O)Cc1ccc(F)cc1:

- C-C: COC(=O)C=C[C]=O + [CH2]c1ccc(F)cc1; 259
- C-H: COC(=O)C=CC(=O)[CH]c1ccc(F)cc1 + hydrogen atom, [H]; 347
- C-O: methyl radical, [CH3] + [O]C(=O)C=CC(=O)Cc1ccc(F)cc1; 371
- C-C: [CH]=CC(=O)OC + O=[C]Cc1ccc(F)cc1; 404
- C-C: [CH2]C(=O)C=CC(=O)OC + Fc1cc[c]cc1; 405
- C-H: [CH2]OC(=O)C=CC(=O)Cc1ccc(F)cc1 + hydrogen atom, [H]; 415
- C-O: methoxy radical, C[O] + O=[C]C=CC(=O)Cc1ccc(F)cc1; 422
- C-C: CO[C]=O + [CH]=CC(=O)Cc1ccc(F)cc1; 437
- C-H: COC(=O)C=[C]C(=O)Cc1ccc(F)cc1 + hydrogen atom, [H]; 456
- C-H: COC(=O)[C]=CC(=O)Cc1ccc(F)cc1 + hydrogen atom, [H]; 466
- C-H: COC(=O)C=CC(=O)Cc1[c]cc(F)cc1 + hydrogen atom, [H]; 473
- C-H: COC(=O)C=CC(=O)Cc1c[c]c(F)cc1 + hydrogen atom, [H]; 482
- C-F: COC(=O)C=CC(=O)Cc1cc[c]cc1 + fluorine atom, [F]; 529

COC(=O)C=CC(C)=O:

- C-C: COC(=O)C=C[C]=O + methyl radical, [CH3]; 313
- C-O: methyl radical, [CH3] + CC(=O)C=CC([O])=O; 371
- C-H: [CH2]C(=O)C=CC(=O)OC + hydrogen atom, [H]; 399
- C-C: [CH]=CC(=O)OC + acetyl radical, C[C]=O; 400
- C-H: [CH2]OC(=O)C=CC(C)=O + hydrogen atom, [H]; 415
- C-O: methoxy radical, C[O] + CC(=O)C=C[C]=O; 421
- C-C: CO[C]=O + [CH]=CC(C)=O; 434
- C-H: COC(=O)C=[C]C(C)=O + hydrogen atom, [H]; 458
- C-H: COC(=O)[C]=CC(C)=O + hydrogen atom, [H]; 468